# Isomers, computed (gas phase, 298.15 K)

## C6H13NO (±0.18 kcal/mol)

| isomer | enthalpy above the lowest of these (kcal/mol) |
| --- | --- |
| CC[C@@H]1CO[C@@H](N)C1 | 0.4 |
| CC[C@@H]1CO[C@H](N)C1 | 0.0 |

## C4H3BrF3NO (±0.2 kcal/mol)

| isomer | enthalpy above the lowest of these (kcal/mol) |
| --- | --- |
| O=C(CBr)/N=C\C(F)(F)F | 2.0 |
| O=C(CBr)/N=C/C(F)(F)F | 0.0 |

## C17H15NO5S (±0.3 kcal/mol)

| isomer | enthalpy above the lowest of these (kcal/mol) |
| --- | --- |
| CSc1cccc(/C(=N\O)OC(=O)c2cccc(C)c2C(=O)O)c1 | 3.2 |
| CSc1cccc(/C(=N/O)OC(=O)c2cccc(C)c2C(=O)O)c1 | 0.0 |

## C3H8N4O2 (±0.4 kcal/mol)

| isomer | enthalpy above the lowest of these (kcal/mol) |
| --- | --- |
| CC(=O)NNC(=O)NN | 53.3 |
| NCNC(=O)NC(N)=O | 0.0 |

## C13H15NO (±0.7 kcal/mol)

| isomer | enthalpy above the lowest of these (kcal/mol) |
| --- | --- |
| N#C[C@@](O)(CC1CCC1)c1ccccc1 | 20.9 |
| CC(=O)/C=C/[C@@H]1C[C@@H]1c1ccc(N)cc1 | 20.5 |
| NC(=O)[C@@H]1C[C@H]1/C=C\Cc1ccccc1 | 9.8 |
| Cc1ccc(/C=C(/C(N)=O)C2CC2)cc1 | 8.2 |
| C=Cc1cccc(/C=C/CNC(C)=O)c1 | 6.8 |
| CC(=O)N/C=C\C=C/Cc1ccccc1 | 3.7 |
| CN(C)c1ccc2c(CO)cccc2c1 | 2.3 |
| CN(C)[C@@H](O)c1cccc2ccccc12 | 0.0 |

## C3H6F3NSi (±0.4 kcal/mol)

| isomer | enthalpy above the lowest of these (kcal/mol) |
| --- | --- |
| FC(F)(F)[C@@H]1N[C@H]1[SiH3] | 11.8 |
| FC(F)(F)[C@@H]1C[N@@]1[SiH3] | 0.0 |

## C11H8BrNO2 (±0.2 kcal/mol)

| isomer | enthalpy above the lowest of these (kcal/mol) |
| --- | --- |
| N#Cc1ccc(COC(=O)/C=C\Br)cc1 | 2.8 |
| N#Cc1ccc(COC(=O)/C=C/Br)cc1 | 0.0 |

## C11H10FN (±0.6 kcal/mol)

| isomer | enthalpy above the lowest of these (kcal/mol) |
| --- | --- |
| CC#CN1C[C@@H]1c1ccc(F)cc1 | 79.0 |
| C#CC[C@@H]1N[C@H]1c1ccc(F)cc1 | 71.3 |
| F/C=C/C=C/C=C/c1ccncc1 | 43.5 |
| Fc1c[nH]c2cc(C3CC3)ccc12 | 30.4 |
| Fc1cc2cccc(C3CC3)c2[nH]1 | 26.5 |
| Fc1cccc2cc(C3CC3)[nH]c12 | 23.8 |
| Fc1ccc(Cc2ccccc2)[nH]1 | 16.0 |
| CCc1ccc2ccc(F)cc2n1 | 0.0 |